# Enthalpies of isomers (calculated, isolated molecules, 298.15 K, ±0.2 kcal/mol)

## C11H16N2O4S2

isomer,ΔH relative to the lowest isomer listed (kcal/mol)
CC(=O)N[C@H]1c2cscc2C[C@@H](CO)[C@@H]1S(N)(=O)=O,5.8
CC(=O)N[C@H]1c2cscc2C[C@H](CO)[C@@H]1S(N)(=O)=O,3.4
CC(=O)N[C@H]1c2cscc2C[C@@H](CO)[C@H]1S(N)(=O)=O,1.6
CC(=O)N[C@H]1c2cscc2C[C@H](CO)[C@H]1S(N)(=O)=O,0.0

## C9H14O2

isomer,ΔH relative to the lowest isomer listed (kcal/mol)
CC(=O)O[C@H]1CC[C@H]1C1CC1,0.1
CC(=O)O[C@H]1CC[C@@H]1C1CC1,0.0

## C6H8BClO2

isomer,ΔH relative to the lowest isomer listed (kcal/mol)
OB(O)[C@@H]1C=C[C@@H](Cl)C=C1,2.4
OB(O)[C@@H]1C=C[C@H](Cl)C=C1,0.0

## C14H23NO2S2

isomer,ΔH relative to the lowest isomer listed (kcal/mol)
CO[C@H]1C[C@H](/N=C\[C@@H]2CCC[C@H]3SCS[C@@]32C)CO1,6.0
CO[C@H]1C[C@H](/N=C\[C@H]2CCC[C@H]3SCS[C@]23C)CO1,4.2
CO[C@H]1C[C@H](/N=C\[C@@H]2CCC[C@@H]3SCS[C@@]23C)CO1,3.9
CO[C@H]1C[C@H](/N=C/[C@H]2CCC[C@H]3SCS[C@]23C)CO1,0.0

## C7H15NO

isomer,ΔH relative to the lowest isomer listed (kcal/mol)
CN(C)C/C=C/CCO,2.3
CN(C)C/C=C\CCO,0.0

## C2H7NO2S2

isomer,ΔH relative to the lowest isomer listed (kcal/mol)
CNS(=O)(=O)CS,5.2
CS(=O)(=O)NCS,3.3
CSCS(N)(=O)=O,0.0

## C7H14N2O

isomer,ΔH relative to the lowest isomer listed (kcal/mol)
CC(=O)[C@H]1CCC[C@@H](N)N1,0.3
CC(=O)[C@H]1CCC[C@H](N)N1,0.0

## C9H14N6O2S3

isomer,ΔH relative to the lowest isomer listed (kcal/mol)
CC(=O)N[C@H]1CN[C@H](SCc2snnc2NC(N)=O)S1,0.3
CC(=O)N[C@H]1CN[C@@H](SCc2snnc2NC(N)=O)S1,0.0